Reaction energies (calculated, isolated molecules, 298.15 K, ±0.03 eV):

reaction	type	ΔH (eV)	ΔG (eV)
CS(=O)(=O)CN=CC[N+](=O)[O-] + 3 [H][H] (hydrogen) → CS(=O)(=O)CN=CCN + 2 O (water)	reduction of the nitro group with hydrogen	-4.648	-4.513
CS(=O)(=O)CN=CC[N+](=O)[O-] + [H][H] (hydrogen) → CS(=O)(=O)CNCC[N+](=O)[O-]	hydrogenation of the C=N bond	-1.079	-0.667
CS(=O)(=O)CN=CC[N+](=O)[O-] + ClCl (chlorine) → O=[N+]([O-])CC=NCS(=O)(=O)CCl + Cl (hydrogen chloride)	chlorination of a saturated carbon	-0.974	-0.940
CS(=O)(=O)CN=CC[N+](=O)[O-] + C (methane) → CC=NCS(C)(=O)=O + C[N+](=O)[O-] (nitromethane)	exchange of groups with methane	-0.025	-0.151